Calculated bond lengths and angles (gas phase, atoms numbered as in the SMILES, hydrogens last)

CC(C)(C)[C@@]12CO[C@@H](C(N)=O)C[C@H]1CCS2

bond: length (Å)
C1-C2: 1.539
C2-C3: 1.529
C2-C4: 1.537
C2-C5: 1.579
C5-C6: 1.536
C6-O7: 1.426
O7-C8: 1.418
C8-C9: 1.519
C9-N10: 1.349
C9=O11: 1.217
C8-C12: 1.531
C12-C13: 1.514
C13-C14: 1.517
C14-C15: 1.532
C15-S16: 1.835
C13-C5: 1.549
S16-C5: 1.841

angle: value (degrees)
C1-C2-C3: 107.3
C1-C2-C4: 105.5
C1-C2-C5: 114.8
C3-C2-C4: 107.2
C3-C2-C5: 112.6
C4-C2-C5: 109.0
C2-C5-C6: 111.1
C2-C5-C13: 121.7
C2-C5-S16: 109.9
C6-C5-C13: 103.1
C6-C5-S16: 110.5
C13-C5-S16: 99.9
C5-C6-O7: 111.1
C6-O7-C8: 115.1

CC(C)(C)[C@@]12CO[C@H](C(N)=O)C[C@@H]1CCS2

bond: length (Å)
C1-C2: 1.532
C2-C3: 1.533
C2-C4: 1.531
C2-C5: 1.565
C5-C6: 1.539
C6-O7: 1.423
O7-C8: 1.423
C8-C9: 1.525
C9-N10: 1.351
C9=O11: 1.217
C8-C12: 1.521
C12-C13: 1.526
C13-C14: 1.529
C14-C15: 1.520
C15-S16: 1.811
C13-C5: 1.560
S16-C5: 1.849

angle: value (degrees)
C1-C2-C3: 107.9
C1-C2-C4: 107.5
C1-C2-C5: 110.9
C3-C2-C4: 108.1
C3-C2-C5: 111.2
C4-C2-C5: 111.2
C2-C5-C6: 112.5
C2-C5-C13: 113.5
C2-C5-S16: 109.6
C6-C5-C13: 108.5
C6-C5-S16: 106.5
C13-C5-S16: 105.9
C5-C6-O7: 112.8
C6-O7-C8: 114.0

CC(C)(C)[C@@]12CO[C@H](C(N)=O)C[C@H]1CCS2

bond: length (Å)
C1-C2: 1.529
C2-C3: 1.539
C2-C4: 1.537
C2-C5: 1.578
C5-C6: 1.533
C6-O7: 1.433
O7-C8: 1.423
C8-C9: 1.538
C9-N10: 1.351
C9=O11: 1.217
C8-C12: 1.527
C12-C13: 1.514
C13-C14: 1.517
C14-C15: 1.532
C15-S16: 1.835
C13-C5: 1.548
S16-C5: 1.841

angle: value (degrees)
C1-C2-C3: 107.4
C1-C2-C4: 107.2
C1-C2-C5: 112.5
C3-C2-C4: 105.5
C3-C2-C5: 114.7
C4-C2-C5: 109.1
C2-C5-C6: 111.4
C2-C5-C13: 121.7
C2-C5-S16: 110.0
C6-C5-C13: 102.9
C6-C5-S16: 110.1
C13-C5-S16: 100.0
C5-C6-O7: 111.7
C6-O7-C8: 116.7

CC(C)(C)[C@@]12CO[C@@]13C[C@@H](CC1CCCCC1)N[C@H]3C2

bond: length (Å)
C1-C2: 1.529
C2-C3: 1.531
C2-C4: 1.531
C2-C5: 1.525
C5-C6: 1.543
C6-O7: 1.447
O7-C8: 1.431
C8-C9: 1.514
C9-C10: 1.546
C10-C11: 1.516
C11-C12: 1.526
C12-C13: 1.528
C13-C14: 1.526
C14-C15: 1.524
C15-C16: 1.524
C16-C17: 1.524
C10-N18: 1.475
N18-C19: 1.459
C19-C20: 1.544
C8-C5: 1.569
C17-C12: 1.528
C20-C5: 1.552
C19-C8: 1.549

angle: value (degrees)
C1-C2-C3: 109.0
C1-C2-C4: 109.5
C1-C2-C5: 108.2
C3-C2-C4: 108.2
C3-C2-C5: 111.1
C4-C2-C5: 110.9
C2-C5-C6: 117.9
C2-C5-C8: 127.1
C2-C5-C20: 120.5
C6-C5-C8: 82.9
C6-C5-C20: 110.6
C8-C5-C20: 89.9
C5-C6-O7: 92.8
C6-O7-C8: 91.5

CC(C)(C)[C@@]12CO[C@@]13C[C@H](CC1CCCCC1)N[C@H]3C2

bond: length (Å)
C1-C2: 1.531
C2-C3: 1.529
C2-C4: 1.530
C2-C5: 1.527
C5-C6: 1.550
C6-O7: 1.451
O7-C8: 1.428
C8-C9: 1.502
C9-C10: 1.540
C10-C11: 1.517
C11-C12: 1.526
C12-C13: 1.528
C13-C14: 1.526
C14-C15: 1.524
C15-C16: 1.524
C16-C17: 1.524
C10-N18: 1.478
N18-C19: 1.458
C19-C20: 1.551
C8-C5: 1.558
C17-C12: 1.528
C20-C5: 1.546
C19-C8: 1.561

angle: value (degrees)
C1-C2-C3: 107.7
C1-C2-C4: 109.5
C1-C2-C5: 111.0
C3-C2-C4: 108.9
C3-C2-C5: 111.6
C4-C2-C5: 108.1
C2-C5-C6: 116.4
C2-C5-C8: 127.2
C2-C5-C20: 121.5
C6-C5-C8: 81.6
C6-C5-C20: 111.8
C8-C5-C20: 90.0
C5-C6-O7: 92.8
C6-O7-C8: 89.7